## Isomers of C6H7FO2, calculated (gas phase, 298.15 K, from a machine-learned potential, ±0.018 eV)

| isomer | enthalpy above the lowest of these (eV) |
| --- | --- |
| C=CO[C@@H](F)/C=C/C=O | 0.000 |
| CC(=O)OCC#CCF | 0.028 |
| C=C[C@@H](C=O)O/C=C\F | 0.647 |